# Computed conformers of COC(=O)[C@@H](N)[C@@H]1CN(C)[C@H]1C (isolated molecules, atoms numbered as in the SMILES, hydrogens last, ±0.1 kcal/mol)

| conformer | shape | relative energy (kcal/mol) |
| --- | --- | --- |
| 1 | C1-O2-C3-O4 1°; O2-C3-C5-N6 -42°; C3-C5-N6-H17 -61°; C3-C5-C7-C8 165° | 0.00 |
| 2 | C1-O2-C3-O4 0°; O2-C3-C5-N6 -175°; C3-C5-N6-H17 -137°; C3-C5-C7-C8 -67°; hydrogen bond N6-H···O4 2.17 Å | 0.48 |
| 3 | C1-O2-C3-O4 -1°; O2-C3-C5-N6 153°; C3-C5-N6-H17 161°; C3-C5-C7-C8 -70° | 0.69 |
| 4 | C1-O2-C3-O4 -1°; O2-C3-C5-N6 -42°; C3-C5-N6-H17 178°; C3-C5-C7-C8 166° | 0.75 |
| 5 | C1-O2-C3-O4 -2°; O2-C3-C5-N6 144°; C3-C5-N6-H17 47°; C3-C5-C7-C8 50° | 1.11 |